Dissociation curves (calculated, isolated molecules, molecules kept rigid in the shapes that they have in contact, zero with the same shapes far apart, from a machine-learned potential, ±0.1 kcal/mol)

1-butene (C=CCC) and hydrogen cyanide (C#N), C···C:

distance (Å): interaction energy (kcal/mol)
3.14: -1.5
3.34: -2.9
3.54: -3.2
3.74: -3.0
3.94: -2.6
4.24: -2.1
4.54: -1.6
5.04: -1.0
5.54: -0.6
6.54: -0.3
7.54: -0.2
9.54: -0.1

C[C@@H](O)[C@@H](O)S and formaldehyde (C=O), H···O:

1.54: -1.8
1.74: -5.6
1.94: -6.4
2.14: -6.0
2.34: -5.2
2.64: -3.9
2.94: -2.8
3.44: -1.7
3.94: -1.0
4.94: -0.5
5.94: -0.2
7.94: -0.1

guanidinium (NC(N)=[NH2+]) and carbon disulfide (S=C=S), H···S:

2.19: -5.2
2.39: -7.2
2.59: -7.6
2.79: -7.3
2.99: -6.7
3.29: -5.5
3.59: -4.4
4.09: -2.9
4.59: -2.0
5.59: -1.0
6.59: -0.6
8.59: -0.2

C=C=C[SiH3] and fluorobenzene (Fc1ccccc1), Si···F:

2.88: -1.6
3.08: -3.3
3.28: -3.7
3.48: -3.5
3.68: -3.1
3.98: -2.4
4.28: -1.8
4.78: -1.0
5.28: -0.6
6.28: -0.2
7.28: -0.1
9.28: 0.0

Nn1cccc1 and acetaldehyde (CC=O), C···C:

2.85: -4.3
3.05: -7.7
3.25: -8.4
3.45: -8.0
3.65: -7.1
3.95: -5.5
4.25: -4.2
4.75: -2.6
5.25: -1.7
6.25: -0.8
7.25: -0.4
9.25: -0.2

NCCCC=O and thiophene (c1ccsc1), C···S:

3.47: -2.4
3.67: -3.7
3.87: -4.0
4.07: -3.8
4.27: -3.4
4.57: -2.7
4.87: -2.1
5.37: -1.3
5.87: -0.8
6.87: -0.3
7.87: -0.2
9.87: -0.1